# Conformers (calculated, gas phase, atoms numbered as in the SMILES, hydrogens last, from a machine-learned potential, ±0.4 kJ/mol)

## C#C[C@H]1C[C@H]2[C@H](C(C)(C)C)CO[C@]2(N(C)C)C1

| conformer | shape | energy above the lowest (kJ/mol) |
| --- | --- | --- |
| 1 | C5-C6-C7-C8 -49°; O12-C13-N14-C15 73° | 0.0 |
| 2 | C5-C6-C7-C8 72°; O12-C13-N14-C15 -65° | 1.7 |
| 3 | C5-C6-C7-C8 -167°; O12-C13-N14-C15 -177° | 17.9 |

## C#C[C@H]1C[C@H]2[C@H](C(C)(C)C)CO[C@@]2(N(C)C)C1

| conformer | shape | energy above the lowest (kJ/mol) |
| --- | --- | --- |
| 1 | C5-C6-C7-C8 -57°; O12-C13-N14-C15 179° | 0.0 |
| 2 | C5-C6-C7-C8 -61°; O12-C13-N14-C15 -179° | 2.2 |
| 3 | C5-C6-C7-C8 -179°; O12-C13-N14-C15 69° | 4.0 |

## C#C[C@H]1C[C@H]2[C@@H](C(C)(C)C)CO[C@@]2(N(C)C)C1

| conformer | shape | energy above the lowest (kJ/mol) |
| --- | --- | --- |
| 1 | C5-C6-C7-C8 68°; O12-C13-N14-C15 -68° | 0.0 |
| 2 | C5-C6-C7-C8 -58°; O12-C13-N14-C15 -175° | 3.8 |
| 3 | C5-C6-C7-C8 -170°; O12-C13-N14-C15 174° | 7.7 |

## NC/C=N/CS

| conformer | shape | energy above the lowest (kJ/mol) |
| --- | --- | --- |
| 1 | H7-N1-C2-C3 -57°; N1-C2-C3-N4 0°; C3-N4-C5-S6 -111°; N4-C5-S6-H14 -61° | 0.0 |
| 2 | H7-N1-C2-C3 -170°; N1-C2-C3-N4 -126°; C3-N4-C5-S6 -112°; N4-C5-S6-H14 -61° | 3.7 |
| 3 | H7-N1-C2-C3 73°; N1-C2-C3-N4 -130°; C3-N4-C5-S6 109°; N4-C5-S6-H14 59° | 3.8 |
| 4 | H7-N1-C2-C3 58°; N1-C2-C3-N4 -2°; C3-N4-C5-S6 -113°; N4-C5-S6-H14 -176° | 7.0 |